## Calculated bond strengths of CC1C2CCCCC12F (gas phase, 298.15 K, ±2 kJ/mol)

bond	radicals formed	bond dissociation enthalpy (kJ/mol)
C-H	CC1C2CCC[CH]C12F + [H]	400
C-H	CC1C2[CH]CCCC12F + [H]	400
C-H	CC1C2C[CH]CCC12F + [H]	408
C-H	CC1C2CC[CH]CC12F + [H]	408
C-C	[CH3] + FC12[CH]C1CCCC2	410
C-H	[CH2]C1C2CCCCC12F + [H]	411
C-H	C[C]1C2CCCCC12F + [H]	440
C-H	CC1[C]2CCCCC21F + [H]	449
C-F	CC1[C]2CCCCC21 + [F]	501